**Calculated conformers (gas phase, atoms numbered as in the SMILES, hydrogens last, from a machine-learned potential, ±0.004 eV)**

C=C[C@@H](C#N)O/C=C\[Si](C)(C)C:

{"conformer": "1", "shape": "C1-C2-C3-C4 3°; C2-C3-O6-C7 164°; C3-O6-C7-C8 152°; C7-C8-Si9-C10 63°", "energy_above_the_lowest_ev": 0.000}
{"conformer": "2", "shape": "C1-C2-C3-C4 2°; C2-C3-O6-C7 -64°; C3-O6-C7-C8 179°; C7-C8-Si9-C10 180°", "energy_above_the_lowest_ev": 0.002}
{"conformer": "3", "shape": "C1-C2-C3-C4 2°; C2-C3-O6-C7 169°; C3-O6-C7-C8 -175°; C7-C8-Si9-C10 -60°", "energy_above_the_lowest_ev": 0.007}
{"conformer": "4", "shape": "C1-C2-C3-C4 -127°; C2-C3-O6-C7 166°; C3-O6-C7-C8 152°; C7-C8-Si9-C10 64°", "energy_above_the_lowest_ev": 0.021}
{"conformer": "5", "shape": "C1-C2-C3-C4 117°; C2-C3-O6-C7 169°; C3-O6-C7-C8 151°; C7-C8-Si9-C10 63°", "energy_above_the_lowest_ev": 0.034}

O=[N+]([O-])[C@@H]1O[C@H]1S:

{"conformer": "1", "shape": "O1-N2-C4-O5 30°; O5-C6-S7-H10 -91°", "energy_above_the_lowest_ev": 0.000}
{"conformer": "2", "shape": "O1-N2-C4-O5 -152°; O5-C6-S7-H10 -159°", "energy_above_the_lowest_ev": 0.062}

FC(F)C1CCSCC1:

{"conformer": "1", "shape": "F1-C2-C4-C5 177°; C2 on C4 equatorial", "energy_above_the_lowest_ev": 0.000}
{"conformer": "2", "shape": "F1-C2-C4-C5 -67°; C2 on C4 axial", "energy_above_the_lowest_ev": 0.101}
{"conformer": "3", "shape": "F1-C2-C4-C5 -62°", "energy_above_the_lowest_ev": 0.213}
{"conformer": "4", "shape": "F1-C2-C4-C5 56°", "energy_above_the_lowest_ev": 0.231}

CON1CCC(N)CC1:

{"conformer": "1", "shape": "C1-O2-N3-C4 120°; C5-C6-N7-H18 179°; O2 on N3 equatorial; N7 on C6 equatorial", "energy_above_the_lowest_ev": 0.000}
{"conformer": "2", "shape": "C1-O2-N3-C4 121°; C5-C6-N7-H18 -62°; O2 on N3 equatorial; N7 on C6 equatorial", "energy_above_the_lowest_ev": 0.003}
{"conformer": "3", "shape": "C1-O2-N3-C4 121°; C5-C6-N7-H18 61°; O2 on N3 axial; N7 on C6 axial", "energy_above_the_lowest_ev": 0.058}
{"conformer": "4", "shape": "C1-O2-N3-C4 111°; C5-C6-N7-H18 62°; O2 on N3 axial; N7 on C6 axial", "energy_above_the_lowest_ev": 0.058}
{"conformer": "5", "shape": "C1-O2-N3-C4 121°; C5-C6-N7-H18 178°; O2 on N3 axial; N7 on C6 axial", "energy_above_the_lowest_ev": 0.123}

COc1noc(OC#CC(=O)CS(N)(=O)=O)c1CO:

{"conformer": "1", "shape": "C1-O2-C3-N4 -1°; O5-C6-O7-C8 -141°; C9-C10-C12-S13 61°; C10-C12-S13-N14 44°; C12-S13-N14-H25 -110°; hydrogen bond N14-H···O19 1.92 Å", "energy_above_the_lowest_ev": 0.000}
{"conformer": "2", "shape": "C1-O2-C3-N4 1°; O5-C6-O7-C8 -155°; C9-C10-C12-S13 61°; C10-C12-S13-N14 -83°; C12-S13-N14-H25 116°; hydrogen bond N14-H···O19 1.91 Å", "energy_above_the_lowest_ev": 0.043}
{"conformer": "3", "shape": "C1-O2-C3-N4 1°; O5-C6-O7-C8 -166°; C9-C10-C12-S13 -170°; C10-C12-S13-N14 -59°; C12-S13-N14-H25 -139°; hydrogen bond O19-H···O11 2.04 Å", "energy_above_the_lowest_ev": 0.104}
{"conformer": "4", "shape": "C1-O2-C3-N4 0°; O5-C6-O7-C8 170°; C9-C10-C12-S13 -63°; C10-C12-S13-N14 76°; C12-S13-N14-H25 118°; hydrogen bond O19-H···O11 2.03 Å", "energy_above_the_lowest_ev": 0.121}
{"conformer": "5", "shape": "C1-O2-C3-N4 1°; O5-C6-O7-C8 -154°; C9-C10-C12-S13 98°; C10-C12-S13-N14 68°; C12-S13-N14-H25 126°; hydrogen bond O19-H···O16 1.99 Å", "energy_above_the_lowest_ev": 0.143}

CP(C)[C@@H]1C[C@@]2([C@@H](N)C#N)NCC[C@H]2N1:

{"conformer": "1", "shape": "C1-P2-C4-C5 170°; C5-C6-C7-N8 66°; C6-C7-N8-H26 176°", "energy_above_the_lowest_ev": 0.000}
{"conformer": "2", "shape": "C1-P2-C4-C5 169°; C5-C6-C7-N8 69°; C6-C7-N8-H26 -63°", "energy_above_the_lowest_ev": 0.005}
{"conformer": "3", "shape": "C1-P2-C4-C5 -165°; C5-C6-C7-N8 -59°; C6-C7-N8-H26 -77°", "energy_above_the_lowest_ev": 0.037}
{"conformer": "4", "shape": "C1-P2-C4-C5 44°; C5-C6-C7-N8 -71°; C6-C7-N8-H26 60°", "energy_above_the_lowest_ev": 0.050}
{"conformer": "5", "shape": "C1-P2-C4-C5 47°; C5-C6-C7-N8 -58°; C6-C7-N8-H26 -39°", "energy_above_the_lowest_ev": 0.051}